Relaxed molecules, calculated positions (Å). Atoms in no particular order

| atom | x (Å) | y (Å) | z (Å) |
| --- | --- | --- | --- |
| H1 | -1.061 | 1.060 | -0.765 |
| H2 | 1.920 | -0.926 | -0.380 |
| H3 | 0.021 | -2.218 | 0.827 |
| C4 | 0.255 | -0.139 | 0.461 |
| H5 | 0.107 | -2.558 | -2.059 |
| Si6 | -1.033 | -1.935 | -1.363 |
| H7 | 1.802 | 0.693 | -0.573 |
| H8 | -2.115 | -2.939 | -1.269 |
| N9 | 1.273 | -0.171 | -0.567 |
| H10 | 1.208 | 0.760 | 1.903 |
| C11 | -0.570 | -1.414 | 0.381 |
| H12 | -1.428 | 1.090 | 0.965 |
| O13 | 0.784 | -0.098 | 1.784 |
| H14 | 1.442 | 4.175 | 0.660 |
| C15 | -0.623 | 1.101 | 0.231 |
| C16 | 0.154 | 2.330 | 0.381 |
| C17 | 0.854 | 3.300 | 0.535 |
| H18 | -1.458 | -1.311 | 1.005 |
| H19 | -1.532 | -0.796 | -2.156 |

SMILES: C#CC[C@@](N)(O)C[SiH3]


| atom | x (Å) | y (Å) | z (Å) |
| --- | --- | --- | --- |
| H1 | 0.895 | 2.333 | -3.839 |
| H2 | 0.621 | -3.339 | 1.820 |
| H3 | 1.636 | -0.743 | 1.091 |
| H4 | 2.180 | 0.326 | -3.158 |
| H5 | -2.115 | 0.705 | 1.470 |
| C6 | 0.643 | 1.809 | -2.929 |
| C7 | 1.039 | 0.009 | -1.374 |
| H8 | -2.437 | -0.474 | 0.209 |
| H9 | 1.590 | -0.879 | -1.099 |
| C10 | -0.360 | -0.267 | 0.694 |
| C11 | 0.456 | -1.612 | 2.695 |
| C12 | 1.366 | 0.686 | -2.542 |
| C13 | -0.415 | 2.244 | -2.140 |
| C14 | 0.610 | -0.835 | 1.429 |
| C15 | -0.745 | 1.563 | -0.973 |
| H16 | -0.585 | -1.680 | 3.013 |
| H17 | 1.014 | -1.132 | 3.498 |
| C18 | -0.014 | 0.444 | -0.562 |
| H19 | -1.569 | 1.919 | -0.370 |
| O20 | 1.029 | -2.912 | 2.576 |
| H21 | -0.988 | 3.113 | -2.432 |
| H22 | -2.036 | -1.007 | 1.844 |
| C23 | -1.814 | -0.269 | 1.079 |

SMILES: C/C(=C\CO)c1ccccc1


| atom | x (Å) | y (Å) | z (Å) |
| --- | --- | --- | --- |
| C1 | -0.446 | -0.326 | -0.728 |
| C2 | 1.225 | -0.914 | -2.269 |
| C3 | -0.170 | 1.402 | 2.561 |
| H4 | -1.096 | -0.361 | -1.601 |
| O5 | -1.810 | -1.986 | 0.283 |
| C6 | -0.733 | 0.928 | 0.085 |
| C7 | 0.261 | 1.103 | 1.198 |
| H8 | -1.226 | 1.518 | 2.766 |
| H9 | -1.739 | 0.830 | 0.492 |
| H10 | -0.707 | 1.795 | -0.575 |
| H11 | 1.263 | 1.388 | 0.905 |
| F12 | 0.851 | -2.198 | -2.220 |
| O13 | 0.228 | 0.075 | 2.195 |
| O14 | 0.932 | -0.254 | -1.140 |
| H15 | 0.199 | -2.078 | 0.510 |
| F16 | 2.528 | -0.861 | -2.457 |
| F17 | 0.623 | -0.382 | -3.338 |
| C18 | -0.692 | -1.582 | 0.098 |
| H19 | 0.508 | 1.904 | 3.238 |

SMILES: O=C[C@@H](C[C@H]1CO1)OC(F)(F)F


| atom | x (Å) | y (Å) | z (Å) |
| --- | --- | --- | --- |
| Br1 | -2.073 | -1.784 | -0.699 |
| H2 | 2.102 | -0.168 | -0.290 |
| H3 | -1.621 | 1.657 | 0.593 |
| C4 | -1.041 | 0.896 | 0.105 |
| C5 | 1.362 | -0.234 | 0.503 |
| C6 | 0.039 | 0.178 | 0.021 |
| H7 | -0.976 | 0.062 | -1.999 |
| H8 | 1.320 | -1.261 | 0.859 |
| C9 | -1.028 | -0.140 | -0.939 |
| Cl10 | 1.915 | 0.791 | 1.847 |

SMILES: ClCC1=C[C@@H]1Br